# Reaction thermochemistry (computed, gas phase, 298.15 K, from a machine-learned potential, ±0.6 kcal/mol)

reaction: type; ΔH (kcal/mol); ΔG (kcal/mol)
- C=COC(C=C)CCO + Cl ⇌ C=COC(CCO)C(C)Cl: addition of hydrogen chloride to the C=C bond; -16.4; -5.4
- C=COC(C=C)CCO + ClCl ⇌ C=COC(Cl)(C=C)CCO + Cl: chlorination of a saturated carbon; -31.4; -30.5
- C=COC(C=C)CCO + [H][H] ⇌ C=COC(CC)CCO: hydrogenation of the C=C bond; -30.4; -21.6
- C=COC(C=C)CCO + C=CC=C ⇌ C=CC(CCO)OC1CC=CCC1: Diels-Alder reaction with 1,3-butadiene; -38.0; -23.2